Relaxed molecules: calculated positions (Å); atoms in the order of the SMILES, hydrogens last

O=CC[C@@H](S)CCC(=O)O:

Bonds of each atom but hydrogen, with their lengths:
O1: C2 1.208
C2: O1 1.208, C3 1.502, H11 1.105
C3: C2 1.502, C4 1.523, H12 1.094, H13 1.096
C4: C3 1.523, S5 1.821, C6 1.529, H14 1.090
S5: C4 1.821, H15 1.338
C6: C4 1.529, C7 1.518, H16 1.092, H17 1.088
C7: C6 1.518, C8 1.503, H18 1.090, H19 1.091
C8: C7 1.503, O9 1.205, O10 1.348
O9: C8 1.205
O10: C8 1.348, H20 0.965

Double bonds: O1=C2, C8=O9

atom	x (Å)	y (Å)	z (Å)
O1	2.674	1.289	-0.942
C2	1.896	1.257	-1.866
C3	0.625	0.457	-1.908
C4	0.289	-0.368	-0.673
S5	1.471	-1.728	-0.407
C6	0.081	0.493	0.573
C7	-0.590	-0.256	1.710
C8	-2.035	-0.561	1.430
O9	-2.655	-0.221	0.454
O10	-2.595	-1.277	2.426
H11	2.098	1.847	-2.778
H12	0.690	-0.185	-2.792
H13	-0.186	1.165	-2.114
H14	-0.643	-0.891	-0.888
H15	2.529	-0.950	-0.151
H16	-0.540	1.348	0.296
H17	1.042	0.879	0.907
H18	-0.079	-1.196	1.919
H19	-0.559	0.322	2.635
H20	-3.514	-1.423	2.171

CONC(=O)NCCl:

Bonds of each atom but hydrogen, with their lengths:
C1: O2 1.425, H9 1.090, H10 1.086, H11 1.089
O2: C1 1.425, N3 1.409
N3: O2 1.409, C4 1.400, H12 1.011
C4: N3 1.400, O5 1.209, N6 1.370
O5: C4 1.209
N6: C4 1.370, C7 1.414, H13 1.007
C7: N6 1.414, Cl8 1.808, H14 1.084, H15 1.083
Cl8: C7 1.808

Double bond: C4=O5

atom	x (Å)	y (Å)	z (Å)
C1	-1.647	-1.896	0.386
O2	-1.526	-0.481	0.272
N3	-0.619	-0.031	1.252
C4	0.471	0.690	0.750
O5	1.118	1.409	1.476
N6	0.770	0.424	-0.560
C7	1.764	1.197	-1.204
Cl8	1.122	2.742	-1.890
H9	-2.038	-2.170	1.366
H10	-2.349	-2.192	-0.388
H11	-0.683	-2.377	0.230
H12	-1.112	0.510	1.949
H13	0.019	0.041	-1.111
H14	2.185	0.657	-2.044
H15	2.524	1.475	-0.485